Calculated conformers (isolated molecules, atoms numbered as in the SMILES, hydrogens last, from a machine-learned potential, ±0.1 kcal/mol)

Cc1cc2nc(CO)cnc2cn1:

conformer	shape	ΔE (kcal/mol)
1	N5-C6-C7-O8 0°; C6-C7-O8-H20 0°; hydrogen bond O8-H···N5 2.02 Å	0.00
2	N5-C6-C7-O8 0°; C6-C7-O8-H20 1°; hydrogen bond O8-H···N5 2.01 Å	0.82
3	N5-C6-C7-O8 -176°; C6-C7-O8-H20 -179°	2.36

C=C(/C=C/[C@@H]1CO1)OC:

conformer	shape	ΔE (kcal/mol)
1	C1-C2-C3-C4 179°; C3-C4-C5-C6 -151°; C1-C2-O8-C9 0°	0.00
2	C1-C2-C3-C4 -179°; C3-C4-C5-C6 69°; C1-C2-O8-C9 1°	0.35
3	C1-C2-C3-C4 29°; C3-C4-C5-C6 -152°; C1-C2-O8-C9 1°	2.51
4	C1-C2-C3-C4 31°; C3-C4-C5-C6 69°; C1-C2-O8-C9 1°	3.16

C=C(/C=C\[C@@H]1CO1)OC:

conformer	shape	ΔE (kcal/mol)
1	C1-C2-C3-C4 -177°; C3-C4-C5-C6 -145°; C1-C2-O8-C9 0°	0.00
2	C1-C2-C3-C4 -45°; C3-C4-C5-C6 -166°; C1-C2-O8-C9 -1°	1.79

O=C(Oc1ccccc1)c1ccc2c(c1)CCC2:

conformer	shape	ΔE (kcal/mol)
1	O1-C2-O3-C4 -2°; C2-O3-C4-C5 -64°; O1-C2-C10-C11 179°	0.00
2	O1-C2-O3-C4 -1°; C2-O3-C4-C5 110°; O1-C2-C10-C11 178°	0.04
3	O1-C2-O3-C4 1°; C2-O3-C4-C5 72°; O1-C2-C10-C11 3°	0.05
4	O1-C2-O3-C4 139°; C2-O3-C4-C5 146°; O1-C2-C10-C11 151°	6.04